**Calculated proton affinities of CC(=O)C(O)CF (isolated molecules, 298.15 K, ±0.019 eV)**

ion formed,atom,proton affinity (eV)
CC(=[OH+])C(O)CF,O,8.471